Relaxed molecules, calculated positions (bohr). Atoms in no particular order

atom  x (bohr)  y (bohr)  z (bohr)
C1    -2.085    2.520     2.960
C2    -0.728    2.897     0.497
H3    4.597     0.794     -2.582
O4    1.442     2.261     -4.389
H5    -0.403    -6.423    0.628
F6    -3.928    4.218     3.267
O7    -1.380    -1.961    -3.134
C8    3.020     2.097     -2.255
H9    -3.064    -6.056    -1.416
H10   3.818     3.977     -1.996
F11   -3.179    0.223     3.112
H12   2.969     1.859     1.718
H13   -3.008    -4.636    1.635
C14   -0.733    -2.779    -1.086
H15   0.422     0.745     -4.434
C16   1.678     1.327     0.196
H17   -2.068    2.498     -1.010
H18   3.060     -2.493    0.000
C19   -1.881    -5.142    -0.013
H20   0.943     -2.005    2.471
F21   -0.544    2.718     4.961
C22   1.295     -1.533    0.497
H23   -0.251    4.898     0.377

Bonds of each atom but hydrogen, with their lengths:
C1: C2 2.837, F6 2.525, F11 2.549, F21 2.533
C2: C1 2.837, C16 2.889, H17 2.056, H23 2.061
O4: C8 2.659, H15 1.828
F6: C1 2.525
O7: C14 2.298
C8: H3 2.072, O4 2.659, H10 2.059, C16 2.898
F11: C1 2.549
C14: O7 2.298, C19 2.838, C22 2.859
C16: C2 2.889, C8 2.898, H12 2.065, C22 2.901
C19: H5 2.058, H9 2.050, H13 2.060, C14 2.838
F21: C1 2.533
C22: C14 2.859, C16 2.901, H18 2.070, H20 2.060

Double bond: O7=C14

SMILES: CC(=O)C[C@@H](CO)CC(F)(F)F

Atoms in the order of the SMILES: C19, C14, O7, C22, C16, C8, O4, C2, C1, F11, F6, F21

---

atom  x (bohr)  y (bohr)  z (bohr)
H1    -3.706    -1.673    -4.604
H2    -5.422    2.544     -3.105
C3    -1.885    -0.762    -4.919
O4    -0.121    -3.785    -0.080
C5    -1.669    0.448     -0.340
H6    -3.333    4.974     -2.181
O7    0.038     -0.791    5.347
C8    -3.571    3.379     -3.456
H9    1.114     3.493     -5.438
H10   1.285     -3.638    9.043
H11   -0.423    -2.201    -4.746
H12   2.870     1.238     1.840
H13   -3.534    4.070     -5.397
O14   -1.469    2.529     1.320
C15   2.662     -3.793    7.536
H16   2.615     1.272     -3.481
H17   4.523     -3.239    8.208
H18   1.458     4.137     -2.181
H19   -1.853    -0.041    -6.849
H20   4.310     -1.131    -0.074
C21   2.859     -0.749    1.326
O22   3.522     -2.277    3.459
C23   1.896     -2.127    5.387
H24   -3.498    -0.500    -0.130
C25   1.084     2.652     -3.556
C26   -1.483    1.422     -3.078
H27   -1.355    1.854     3.009
C28   0.300     -1.566    0.259
H29   2.783     -5.736    6.876

Bonds of each atom but hydrogen, with their lengths:
C3: H1 2.060, H11 2.059, H19 2.061, C26 2.885
O4: C28 2.284
C5: O14 2.669, H24 2.071, C26 2.912, C28 2.880
O7: C23 2.289
C8: H2 2.061, H6 2.056, H13 2.061, C26 2.887
O14: C5 2.669, H27 1.822
C15: H10 2.047, H17 2.055, C23 2.825, H29 2.056
C21: H12 2.052, H20 2.052, O22 2.706, C28 2.890
O22: C21 2.706, C23 2.527
C23: O7 2.289, C15 2.825, O22 2.527
C25: H9 2.062, H16 2.063, H18 2.058, C26 2.886
C26: C3 2.885, C5 2.912, C8 2.887, C25 2.886
C28: O4 2.284, C5 2.880, C21 2.890

Double bonds: O4=C28, O7=C23

SMILES: CC(=O)OCC(=O)[C@@H](O)C(C)(C)C

Atoms in the order of the SMILES: C15, C23, O7, O22, C21, C28, O4, C5, O14, C26, C8, C25, C3

---

atom  x (bohr)  y (bohr)  z (bohr)
H1    4.394     5.323     5.382
H2    3.804     -3.611    -0.127
O3    -3.784    5.039     -4.068
H4    -7.150    2.591     -6.915
H5    -1.993    -3.971    0.219
N6    -2.664    0.979     -3.275
H7    -0.286    -5.313    -3.953
H8    -4.317    2.725     -8.645
H9    2.805     -2.008    8.380
H10   1.938     -6.499    0.076
C11   -0.142    -0.265    0.301
C12   3.700     1.730     7.113
C13   -0.312    -2.986    -0.420
C14   2.659     -0.662    6.852
H15   -5.221    -0.144    -7.163
H16   2.257     4.177     1.411
C17   -1.312    1.512     -1.094
C18   -5.215    1.904     -6.987
C19   2.319     2.824     2.941
C20   3.543     3.482     5.165
H21   1.610     -2.434    -4.117
H22   -2.736    -0.821    -3.873
C23   -3.847    2.825     -4.665
C24   2.045     -4.559    -0.542
C25   1.433     -1.291    4.617
C26   0.719     -3.850    -2.945
H27   -1.333    3.491     -0.600
Cl28  5.242     2.529     9.887
H29   0.623     -3.157    4.422
C30   1.215     0.438     2.631

Bonds of each atom but hydrogen, with their lengths:
O3: C23 2.294
N6: C17 2.621, H22 1.898, C23 2.596
C11: C13 2.820, C17 2.544, C30 2.786
C12: C14 2.622, C20 2.625, Cl28 3.273
C13: H5 2.050, C11 2.820, C24 2.836, C26 2.861
C14: H9 2.042, C12 2.622, C25 2.626
C17: N6 2.621, C11 2.544, H27 2.040
C18: H4 2.055, H8 2.057, H15 2.056, C23 2.848
C19: H16 2.043, C20 2.622, C30 2.647
C20: H1 2.040, C12 2.625, C19 2.622
C23: O3 2.294, N6 2.596, C18 2.848
C24: H2 2.041, H10 2.039, C13 2.836, C26 2.835
C25: C14 2.626, H29 2.044, C30 2.642
C26: H7 2.041, C13 2.861, H21 2.043, C24 2.835
Cl28: C12 3.273
C30: C11 2.786, C19 2.647, C25 2.642

Double bonds: O3=C23, C11=C17
Aromatic bonds: C12:C14, C12:C20, C14:C25, C19:C20, C19:C30, C25:C30

SMILES: CC(=O)N/C=C(/c1ccc(Cl)cc1)C1CC1

Atoms in the order of the SMILES: C18, C23, O3, N6, C17, C11, C30, C25, C14, C12, Cl28, C20, C19, C13, C26, C24